## Effects of one substituent (computed, gas phase, 298.15 K, ±0.5 kcal/mol)

### Bond dissociation enthalpy

| substituent | molecule | product | bond dissociation enthalpy (kcal/mol) |
| --- | --- | --- | --- |
| H | Brc1cccnc1 | Brc1cc[c]nc1 + [H] | 108.1 |
| trifluoromethyl | FC(F)(F)c1ncccc1Br | FC(F)(F)c1n[c]ccc1Br + [H] | 108.8 |
| vinyl | C=Cc1ncccc1Br | C=Cc1n[c]ccc1Br + [H] | 107.3 |
| phosphonooxy | O=P(O)(O)Oc1ncccc1Br | O=P(O)(O)Oc1n[c]ccc1Br + [H] | 110.5 |
| fluoro | Fc1ncccc1Br | Fc1n[c]ccc1Br + [H] | 109.5 |
| dimethylphosphino | CP(C)c1ncccc1Br | CP(C)c1n[c]ccc1Br + [H] | 107.3 |
| methyl | Cc1ncccc1Br | Cc1n[c]ccc1Br + [H] | 107.7 |
| methoxycarbonyl | COC(=O)c1ncccc1Br | COC(=O)c1n[c]ccc1Br + [H] | 108.3 |
| acetoxy | CC(=O)Oc1ncccc1Br | CC(=O)Oc1n[c]ccc1Br + [H] | 109.0 |
| isopropyl | CC(C)c1ncccc1Br | CC(C)c1n[c]ccc1Br + [H] | 107.4 |
| benzyl | Brc1cccnc1Cc1ccccc1 | Brc1cc[c]nc1Cc1ccccc1 + [H] | 107.8 |
| bromo | Brc1cccnc1Br | Brc1cc[c]nc1Br + [H] | 108.8 |
| azidocarbonyl | [N-]=[N+]=NC(=O)c1ncccc1Br | [N-]=[N+]=NC(=O)c1n[c]ccc1Br + [H] | 108.4 |
| formyl | O=Cc1ncccc1Br | O=Cc1n[c]ccc1Br + [H] | 108.4 |
| ethyl | CCc1ncccc1Br | CCc1n[c]ccc1Br + [H] | 107.6 |
| ethynyl | C#Cc1ncccc1Br | C#Cc1n[c]ccc1Br + [H] | 107.9 |

| substituent | molecule | product | bond dissociation enthalpy (kcal/mol) |
| --- | --- | --- | --- |
| methylthio | CSCCCCCO | CS[CH]CCCCO + [H] | 92.7 |
| nitro | O=[N+]([O-])CCCCCO | O=[N+]([O-])[CH]CCCCO + [H] | 96.7 |
| 2-hydroxyethyl | OCCCCCCCO | OCC[CH]CCCCO + [H] | 97.7 |
| vinyl | C=CCCCCCO | C=C[CH]CCCCO + [H] | 85.6 |
| hydroxy | OCCCCCO | O[CH]CCCCO + [H] | 95.7 |
| difluoromethyl | OCCCCCC(F)F | OCCCC[CH]C(F)F + [H] | 101.3 |
| dimethylphosphino | CP(C)CCCCCO | CP(C)[CH]CCCCO + [H] | 95.1 |
| bromo | OCCCCCBr | OCCCC[CH]Br + [H] | 98.8 |
| amino | NCCCCCO | N[CH]CCCCO + [H] | 91.8 |
| cyanomethyl | N#CCCCCCCO | N#CC[CH]CCCCO + [H] | 98.9 |
| 2-oxopropyl | CC(=O)CCCCCCO | CC(=O)C[CH]CCCCO + [H] | 99.6 |
| 4-pyridyl | OCCCCCc1ccncc1 | OCCCC[CH]c1ccncc1 + [H] | 89.2 |
| acetoxy | CC(=O)OCCCCCO | CC(=O)O[CH]CCCCO + [H] | 100.4 |
| phenoxy | OCCCCCOc1ccccc1 | OCCCC[CH]Oc1ccccc1 + [H] | 96.1 |
| propargyl | C#CCCCCCCO | C#CC[CH]CCCCO + [H] | 100.2 |
| methylsulfonyl | CS(=O)(=O)CCCCCO | CS(=O)(=O)[CH]CCCCO + [H] | 98.8 |
| carbamoyl | NC(=O)CCCCCO | NC(=O)[CH]CCCCO + [H] | 94.2 |
| ethynyl | C#CCCCCCO | C#C[CH]CCCCO + [H] | 89.1 |
| cyano | N#CCCCCCO | N#C[CH]CCCCO + [H] | 93.2 |
| fluoromethyl | OCCCCCCF | OCCCC[CH]CF + [H] | 99.1 |
| allyl | C=CCCCCCCO | C=CC[CH]CCCCO + [H] | 98.9 |
| H | CCCCCO | [CH2]CCCCO + [H] | 101.3 |

### Hydrolysis of the C(=O)-N bond with O

| substituent | molecule | product | reaction enthalpy (kcal/mol) |
| --- | --- | --- | --- |
| H | CNC(=O)CP(C)C | CN + CP(C)CC(=O)O | 6.3 |
| allyl | C=CCCNC(=O)CP(C)C | C=CCCN + CP(C)CC(=O)O | 7.0 |
| chloromethyl | CP(C)CC(=O)NCCCl | CP(C)CC(=O)O + NCCCl | 7.0 |
| benzyl | CP(C)CC(=O)NCCc1ccccc1 | CP(C)CC(=O)O + NCCc1ccccc1 | 7.5 |
| cyclobutyl | CP(C)CC(=O)NCC1CCC1 | CP(C)CC(=O)O + NCC1CCC1 | 7.2 |
| 2-hydroxyethyl | CP(C)CC(=O)NCCCO | CP(C)CC(=O)O + NCCCO | 8.3 |